Enthalpies of isomers, calculated (isolated molecules, 298.15 K)

**C9H9N3 (±2 kJ/mol)**

isomer: ΔH relative to the lowest isomer listed (kJ/mol)
- NCc1ncc2ccccc2n1: 0
- C=Cc1nc2ccc(N)cc2[nH]1: 10
- NNc1cccc2cnccc12: 96
- N#Cc1ccc([C@@H]2N[C@H]2N)cc1: 128

**C12H21NO (±1 kJ/mol)**

- C=C[C@@H]1C[C@H](N(C)C)CC[C@H]1C(C)=O: 0
- C=C[C@@H]1C[C@@H](N(C)C)CC[C@H]1C(C)=O: 2
- C=C[C@@H]1C[C@H](N(C)C)CC[C@@H]1C(C)=O: 7
- C=C[C@@H]1C[C@@H](N(C)C)CC[C@@H]1C(C)=O: 8

**C18H27NO (±1.3 kJ/mol)**

- CCc1cc(N(C)[C@@H]2C[C@H]3CCOC[C@H]3C2)ccc1C: 0
- CCc1cc(N(C)[C@@H]2C[C@H]3CCOC[C@@H]3C2)ccc1C: 3
- CCc1cc(N(C)[C@@H]2C[C@@H]3CCOC[C@H]3C2)ccc1C: 3
- CCc1cc(N(C)[C@H]2C[C@H]3CCOC[C@H]3C2)ccc1C: 15

**C6H13ClOSi (±0.8 kJ/mol)**

- C[Si](C)(C)C/C(O)=C/Cl: 0
- C[Si](C)(C)C/C(O)=C\Cl: 14

**C8H5FN2 (±2 kJ/mol)**

- Fc1ncc2ccccc2n1: 0
- N#C/C=C/c1cccc(F)n1: 87
- Fc1cc2ccccc2nn1: 118
- Fc1cnnc2ccccc12: 131

**C11H9NO5 (±1.1 kJ/mol)**

- O=CCC(=O)/C=C(\O)c1ccc([N+](=O)[O-])cc1: 0
- O=CCC(=O)/C=C(/O)c1ccc([N+](=O)[O-])cc1: 53

**C18H30O4 (±1.3 kJ/mol)**

- CO[C@@H]1CCC[C@]2(C(=O)CC3CCCCC3)CCO[C@H]2OC1: 0
- CO[C@@H]1CCC[C@@]2(C(=O)CC3CCCCC3)CCO[C@H]2OC1: 5
- CO[C@@H]1CCC[C@]2(C(=O)CC3CCCCC3)CCO[C@@H]2OC1: 18

**C8H12N2 (±1.9 kJ/mol)**

- C=CC[C@@](N)(C#N)C(=C)C: 0
- C=C[C@@](N)(C#N)CC(=C)C: 2
- C=CCC(N)(C#N)CC=C: 5
- CC#C[C@@](N)(C#N)CCC: 55
- C#C[C@@](N)(C#N)CC(C)C: 78
- CN(C)C=C=CCCC#N: 86